Bond lengths and angles (calculated, gas phase, atoms numbered as in the SMILES, hydrogens last)

**CN(CCN)[C@H]1C[C@H](B(O)O)C[C@H](/C(Br)=N/O)[C@H]1C(F)(F)F**

| bond | length (Å) |
| --- | --- |
| C1-N2 | 1.455 |
| N2-C3 | 1.457 |
| C3-C4 | 1.529 |
| C4-N5 | 1.454 |
| N2-C6 | 1.467 |
| C6-C7 | 1.540 |
| C7-C8 | 1.531 |
| C8-B9 | 1.583 |
| B9-O10 | 1.360 |
| B9-O11 | 1.367 |
| C8-C12 | 1.528 |
| C12-C13 | 1.532 |
| C13-C14 | 1.502 |
| C14-Br15 | 1.922 |
| C14=N16 | 1.267 |
| N16-O17 | 1.363 |
| C13-C18 | 1.538 |
| C18-C19 | 1.520 |
| C19-F20 | 1.344 |
| C19-F21 | 1.335 |
| C19-F22 | 1.338 |
| C18-C6 | 1.547 |

| angle | value (degrees) |
| --- | --- |
| C1-N2-C3 | 111.2 |
| C1-N2-C6 | 110.4 |
| C3-N2-C6 | 116.9 |
| N2-C3-C4 | 112.5 |
| C3-C4-N5 | 115.5 |
| N2-C6-C7 | 116.2 |
| N2-C6-C18 | 114.9 |
| C7-C6-C18 | 110.4 |
| C6-C7-C8 | 115.6 |
| C7-C8-B9 | 113.6 |
| C7-C8-C12 | 110.1 |
| B9-C8-C12 | 111.2 |
| C8-B9-O10 | 118.1 |
| C8-B9-O11 | 124.2 |

**CN(CCN)[C@H]1C[C@H](B(O)O)C[C@H](/C(Br)=N\O)[C@H]1C(F)(F)F**

| bond | length (Å) |
| --- | --- |
| C1-N2 | 1.452 |
| N2-C3 | 1.457 |
| C3-C4 | 1.527 |
| C4-N5 | 1.456 |
| N2-C6 | 1.464 |
| C6-C7 | 1.537 |
| C7-C8 | 1.529 |
| C8-B9 | 1.578 |
| B9-O10 | 1.367 |
| B9-O11 | 1.366 |
| C8-C12 | 1.529 |
| C12-C13 | 1.535 |
| C13-C14 | 1.504 |
| C14-Br15 | 1.893 |
| C14=N16 | 1.271 |
| N16-O17 | 1.405 |
| C13-C18 | 1.538 |
| C18-C19 | 1.519 |
| C19-F20 | 1.343 |
| C19-F21 | 1.337 |
| C19-F22 | 1.339 |
| C18-C6 | 1.549 |

| angle | value (degrees) |
| --- | --- |
| C1-N2-C3 | 110.8 |
| C1-N2-C6 | 116.9 |
| C3-N2-C6 | 112.1 |
| N2-C3-C4 | 112.0 |
| C3-C4-N5 | 114.8 |
| N2-C6-C7 | 116.3 |
| N2-C6-C18 | 114.1 |
| C7-C6-C18 | 111.0 |
| C6-C7-C8 | 115.3 |
| C7-C8-B9 | 113.0 |
| C7-C8-C12 | 109.9 |
| B9-C8-C12 | 111.2 |
| C8-B9-O10 | 117.5 |
| C8-B9-O11 | 118.8 |

**CN(CCN)[C@H]1C[C@@H](B(O)O)C[C@H](/C(Br)=N/O)[C@@H]1C(F)(F)F**

| bond | length (Å) |
| --- | --- |
| C1-N2 | 1.460 |
| N2-C3 | 1.461 |
| C3-C4 | 1.524 |
| C4-N5 | 1.469 |
| N2-C6 | 1.475 |
| C6-C7 | 1.533 |
| C7-C8 | 1.539 |
| C8-B9 | 1.591 |
| B9-O10 | 1.375 |
| B9-O11 | 1.362 |
| C8-C12 | 1.534 |
| C12-C13 | 1.530 |
| C13-C14 | 1.499 |
| C14-Br15 | 1.911 |
| C14=N16 | 1.265 |
| N16-O17 | 1.385 |
| C13-C18 | 1.541 |
| C18-C19 | 1.522 |
| C19-F20 | 1.337 |
| C19-F21 | 1.342 |
| C19-F22 | 1.341 |
| C18-C6 | 1.540 |

| angle | value (degrees) |
| --- | --- |
| C1-N2-C3 | 108.4 |
| C1-N2-C6 | 110.3 |
| C3-N2-C6 | 117.7 |
| N2-C3-C4 | 111.7 |
| C3-C4-N5 | 110.6 |
| N2-C6-C7 | 108.7 |
| N2-C6-C18 | 111.3 |
| C7-C6-C18 | 108.8 |
| C6-C7-C8 | 111.3 |
| C7-C8-B9 | 112.0 |
| C7-C8-C12 | 111.2 |
| B9-C8-C12 | 116.7 |
| C8-B9-O10 | 113.9 |
| C8-B9-O11 | 129.3 |

**C=C(C)/C=N\OC(=O)Cc1ccncc1**

| bond | length (Å) |
| --- | --- |
| C1=C2 | 1.343 |
| C2-C3 | 1.501 |
| C2-C4 | 1.467 |
| C4=N5 | 1.281 |
| N5-O6 | 1.412 |
| O6-C7 | 1.368 |
| C7=O8 | 1.198 |
| C7-C9 | 1.509 |
| C9-C10 | 1.510 |
| C10:C11 | 1.389 |
| C11:C12 | 1.390 |
| C12:N13 | 1.335 |
| N13:C14 | 1.336 |
| C14:C15 | 1.389 |
| C15:C10 | 1.392 |

| angle | value (degrees) |
| --- | --- |
| C1-C2-C3 | 121.4 |
| C1-C2-C4 | 115.3 |
| C3-C2-C4 | 123.3 |
| C2-C4-N5 | 133.1 |
| C4-N5-O6 | 112.0 |
| N5-O6-C7 | 113.6 |
| O6-C7-O8 | 117.1 |
| O6-C7-C9 | 118.4 |
| O8-C7-C9 | 124.4 |
| C7-C9-C10 | 110.7 |
| C9-C10-C11 | 121.8 |
| C9-C10-C15 | 120.7 |
| C11-C10-C15 | 117.6 |
| C10-C11-C12 | 119.0 |

**CO[C@H](O)/C=C/S**

| bond | length (Å) |
| --- | --- |
| C1-O2 | 1.417 |
| O2-C3 | 1.395 |
| C3-O4 | 1.411 |
| C3-C5 | 1.499 |
| C5=C6 | 1.333 |
| C6-S7 | 1.748 |

| angle | value (degrees) |
| --- | --- |
| C1-O2-C3 | 112.5 |
| O2-C3-O4 | 112.1 |
| O2-C3-C5 | 109.1 |
| O4-C3-C5 | 110.8 |
| C3-C5-C6 | 123.4 |
| C5-C6-S7 | 127.0 |

**CO[C@H](O)/C=C\S**

| bond | length (Å) |
| --- | --- |
| C1-O2 | 1.417 |
| O2-C3 | 1.395 |
| C3-O4 | 1.415 |
| C3-C5 | 1.497 |
| C5=C6 | 1.337 |
| C6-S7 | 1.750 |

| angle | value (degrees) |
| --- | --- |
| C1-O2-C3 | 112.6 |
| O2-C3-O4 | 112.0 |
| O2-C3-C5 | 106.8 |
| O4-C3-C5 | 113.1 |
| C3-C5-C6 | 124.6 |
| C5-C6-S7 | 128.2 |